# Bonds broken and formed, calculated (gas phase, 298.15 K, bond dissociation enthalpies in kJ/mol, ±2 kJ/mol)

CS(=O)(=O)c1ccc2ccc(N)cc2n1 + O → NO + CS(=O)(=O)c1ccc2ccccc2n1; broken N-C in CS(=O)(=O)c1ccc2ccc(N)cc2n1 443, O-H in O 496; formed N-O in NO 266, C-H in CS(=O)(=O)c1ccc2ccccc2n1 473; ΔH 939 - 739 = 200 kJ/mol

C=CCC(C)P(C)(C)=O + Br → CBr + C=CCCP(C)(C)=O; broken C-C in C=CCC(C)P(C)(C)=O 364, Br-H in Br 365; formed C-Br in CBr 294, C-H in C=CCCP(C)(C)=O 413; ΔH 729 - 707 = 22 kJ/mol

CC(C)(C)c1ncc(CO)cn1 + OO → OCc1cnc(O)nc1 + CC(C)(C)O; broken C-C in CC(C)(C)c1ncc(CO)cn1 415, O-O in OO 210; formed C-O in OCc1cnc(O)nc1 494, C-O in CC(C)(C)O 402; ΔH 625 - 896 = -271 kJ/mol

C=Cc1ccc(Cl)nn1 + S → C=CS + Clc1cccnn1; broken C-C in C=Cc1ccc(Cl)nn1 479, S-H in S 380; formed C-S in C=CS 361, C-H in Clc1cccnn1 459; ΔH 859 - 820 = 39 kJ/mol

COc1nc(N)c[nH]1 + C → Cc1nc(N)c[nH]1 + CO; broken C-O in COc1nc(N)c[nH]1 460, C-H in C 438; formed C-C in Cc1nc(N)c[nH]1 461, O-H in CO 438; ΔH 898 - 899 = -1 kJ/mol